Relaxed molecules: calculated positions (Å); atoms in the order of the SMILES, hydrogens last

O=C[C@H]1C=CCC[C@H]1c1cccs1

atom x y z
O1 0.16 2.70 1.85
C2 -0.60 1.79 1.64
C3 -1.03 1.32 0.26
C4 -0.21 1.92 -0.84
C5 0.13 1.23 -1.94
C6 -0.27 -0.20 -2.17
C7 -1.40 -0.63 -1.25
C8 -1.13 -0.21 0.20
C9 0.10 -0.89 0.75
C10 1.39 -0.44 0.85
C11 2.28 -1.41 1.40
C12 1.65 -2.58 1.70
S13 -0.02 -2.51 1.33
H14 -1.08 1.25 2.48
H15 -2.06 1.70 0.17
H16 0.11 2.94 -0.71
H17 0.73 1.72 -2.69
H18 -0.56 -0.33 -3.21
H19 0.61 -0.84 -2.01
H20 -1.54 -1.71 -1.30
H21 -2.33 -0.16 -1.57
H22 -1.98 -0.52 0.82
H23 1.70 0.55 0.55
H24 3.33 -1.24 1.56
H25 2.07 -3.48 2.13

Double bonds: O1=C2, C4=C5
Aromatic bonds: C9:C10, C9:S13, C10:C11, C11:C12, C12:S13

NC[C@H]1C=CCC[C@@H]1c1ccc([N+](=O)[O-])cc1

atom x y z
N1 2.92 -0.60 -0.29
C2 1.88 -1.34 0.42
C3 1.01 -0.40 1.25
C4 1.82 0.23 2.35
C5 1.75 1.52 2.70
C6 0.80 2.49 2.05
C7 -0.29 1.75 1.27
C8 0.33 0.67 0.38
C9 -0.66 0.06 -0.57
C10 -1.84 -0.52 -0.10
C11 -2.76 -1.09 -0.97
C12 -2.48 -1.07 -2.33
N13 -3.44 -1.67 -3.26
O14 -3.18 -1.63 -4.45
O15 -4.45 -2.17 -2.79
C16 -1.31 -0.51 -2.83
C17 -0.41 0.05 -1.94
H18 3.49 -1.23 -0.83
H19 3.54 -0.14 0.38
H20 1.26 -1.84 -0.32
H21 2.28 -2.11 1.09
H22 0.23 -1.02 1.71
H23 2.50 -0.42 2.88
H24 2.39 1.90 3.48
H25 1.35 3.15 1.38
H26 0.35 3.13 2.81
H27 -0.86 2.46 0.66
H28 -0.99 1.29 1.97
H29 1.12 1.14 -0.22
H30 -2.05 -0.53 0.96
H31 -3.67 -1.54 -0.62
H32 -1.13 -0.52 -3.90
H33 0.51 0.49 -2.31

Double bonds: C4=C5, N13=O14
Aromatic bonds: C9:C10, C9:C17, C10:C11, C11:C12, C12:C16, C16:C17

C[S@](=O)/C=C(/O)Cc1ccco1

atom x y z
C1 -0.41 -0.24 -3.54
S2 0.65 0.97 -2.76
O3 1.78 0.20 -2.17
C4 -0.50 1.44 -1.51
C5 -0.33 1.40 -0.18
O6 -1.32 1.92 0.59
C7 0.87 0.87 0.57
C8 0.50 -0.23 1.50
C9 0.74 -1.56 1.52
C10 0.07 -2.08 2.68
C11 -0.52 -1.02 3.28
O12 -0.27 0.13 2.58
H13 0.14 -0.65 -4.39
H14 -1.32 0.25 -3.90
H15 -0.64 -1.02 -2.82
H16 -1.40 1.89 -1.90
H17 -1.20 1.62 1.50
H18 1.30 1.70 1.13
H19 1.60 0.50 -0.14
H20 1.31 -2.10 0.79
H21 0.05 -3.09 3.02
H22 -1.11 -0.91 4.16

Double bonds: S2=O3, C4=C5
Aromatic bonds: C8:C9, C8:O12, C9:C10, C10:C11, C11:O12